# Calculated bond dissociation enthalpies (gas phase, 298.15 K, some bonds left out, machine-learned potential, ±1.9 kJ/mol)

## Nc1cnnnc1C=O

bond	radicals formed	bond dissociation enthalpy (kJ/mol)
C-H	Nc1cnnnc1[C]=O + [H]	399
C-C	Nc1[c]nnnc1 + [CH]=O	401
N-H	[NH]c1cnnnc1C=O + [H]	426
C-H	Nc1[c]nnnc1C=O + [H]	439
C-N	[NH2] + O=Cc1[c]cnnn1	475

## Nc1cnns1

bond	radicals formed	bond dissociation enthalpy (kJ/mol)
N-H	[NH]c1cnns1 + [H]	371
C-N	[NH2] + [c]1cnns1	448
C-H	Nc1[c]nns1 + [H]	488

## Nc1cnoc1[N+](=O)[O-]

bond	radicals formed	bond dissociation enthalpy (kJ/mol)
C-N	Nc1[c]onc1 + O=[N+][O-]	322
N-H	[NH]c1cnoc1[N+](=O)[O-] + [H]	392
C-N	[NH2] + O=[N+]([O-])c1[c]cno1	484
C-H	Nc1[c]noc1[N+](=O)[O-] + [H]	492

## Nc1cnon1

bond	radicals formed	bond dissociation enthalpy (kJ/mol)
N-H	[NH]c1cnon1 + [H]	396
C-N	[NH2] + [c]1cnon1	468
C-H	Nc1[c]non1 + [H]	499

## Nc1cnsc1

bond	radicals formed	bond dissociation enthalpy (kJ/mol)
N-H	[NH]c1cnsc1 + [H]	374
C-N	[NH2] + [c]1cnsc1	437
C-H	Nc1[c]nsc1 + [H]	463
C-H	Nc1[c]snc1 + [H]	492

## Nc1cnsc1B(O)O

bond	radicals formed	bond dissociation enthalpy (kJ/mol)
N-H	[NH]c1cnsc1B(O)O + [H]	393
C-N	[NH2] + OB(O)c1[c]cns1	436
C-H	Nc1[c]nsc1B(O)O + [H]	463
C-B	Nc1[c]snc1 + O[B]O	529
B-O	Nc1cnsc1[B]O + [OH]	613